# Proton affinities of COC(=O)C=CC=N, calculated (isolated molecules, 298.15 K, machine-learned potential, ±0.5 kcal/mol)

{"ion_formed": "COC(=O)C=CC=[NH2+]", "atom": "N", "proton_affinity_kcal_per_mol": 222.7}
{"ion_formed": "COC(=[OH+])C=CC=N", "atom": "O", "proton_affinity_kcal_per_mol": 198.3}